Computed reaction enthalpies from bond strengths (gas phase, 298.15 K, bond dissociation enthalpies in kcal/mol, from a machine-learned potential, ±0.6 kcal/mol):

CC(=O)Oc1c(O)cccc1C(N)=O + water, O → NC(=O)O + CC(=O)Oc1ccccc1O: ΔH -3.2 kcal/mol
  broken: C-C in CC(=O)Oc1c(O)cccc1C(N)=O 101.7, O-H in water, O 118.6
  formed: C-O in NC(=O)O 109.2, C-H in CC(=O)Oc1ccccc1O 114.3